Calculated bond dissociation enthalpies of O=[N+]([O-])c1ccc(F)[nH]1 (gas phase, 298.15 K, machine-learned potential, ±0.5 kcal/mol):

bond: radicals formed, bond dissociation enthalpy (kcal/mol)
C-F: O=[N+]([O-])c1cc[c][nH]1 + [F] (fluorine atom), 128.9
C-H: O=[N+]([O-])c1c[c]c(F)[nH]1 + [H] (hydrogen atom), 121.9
C-H: O=[N+]([O-])c1[c]cc(F)[nH]1 + [H] (hydrogen atom), 121.8
N-H: O=[N+]([O-])C1=CC=C(F)[N]1 + [H] (hydrogen atom), 91.1
C-N: O=[N+][O-] + Fc1cc[c][nH]1, 81.4